**Calculated bonds broken and formed (gas phase, 298.15 K, bond dissociation enthalpies in kJ/mol, machine-learned potential, ±2 kJ/mol)**

N#Cc1cccc(OCBr)c1 + CCl -> C + N#Cc1ccc(Cl)c(OCBr)c1: ΔH -4 kJ/mol
  broken: H-C in N#Cc1cccc(OCBr)c1 474, C-Cl in CCl 350
  formed: H-C in C 438, C-Cl in N#Cc1ccc(Cl)c(OCBr)c1 390

CC(C)C1CCN(N)C(=O)C1 + BrBr -> CC(Br)C1CCN(N)C(=O)C1 + CBr: ΔH -32 kJ/mol
  broken: C-C in CC(C)C1CCN(N)C(=O)C1 367, Br-Br in BrBr 192
  formed: C-Br in CC(Br)C1CCN(N)C(=O)C1 297, C-Br in CBr 294